Computed conformers (gas phase, atoms numbered as in the SMILES, hydrogens last, machine-learned potential, ±0.4 kJ/mol):

**CN([C@H]1CCNC1)[C@@H]1CN(CC(F)F)[C@H]2CCO[C@H]21**

{"conformer": "1", "shape": "C1-N2-C3-C4 -60°; C1-N2-C8-C9 -179°; C9-N10-C11-C12 79°; N10-C11-C12-F13 -71°", "relative_energy_kj_per_mol": 0.00}
{"conformer": "2", "shape": "C1-N2-C3-C4 -172°; C1-N2-C8-C9 67°; C9-N10-C11-C12 76°; N10-C11-C12-F13 -72°", "relative_energy_kj_per_mol": 1.15}
{"conformer": "3", "shape": "C1-N2-C3-C4 -60°; C1-N2-C8-C9 180°; C9-N10-C11-C12 169°; N10-C11-C12-F13 -63°", "relative_energy_kj_per_mol": 4.26}
{"conformer": "4", "shape": "C1-N2-C3-C4 80°; C1-N2-C8-C9 81°; C9-N10-C11-C12 163°; N10-C11-C12-F13 -167°", "relative_energy_kj_per_mol": 6.95}
{"conformer": "5", "shape": "C1-N2-C3-C4 -180°; C1-N2-C8-C9 167°; C9-N10-C11-C12 162°; N10-C11-C12-F13 -169°", "relative_energy_kj_per_mol": 10.18}

**CN([C@H]1CCNC1)[C@@H]1CN(CC(F)F)[C@H]2CCO[C@@H]21**

{"conformer": "1", "shape": "C1-N2-C3-C4 -170°; C1-N2-C8-C9 67°; C9-N10-C11-C12 74°; N10-C11-C12-F13 68°", "relative_energy_kj_per_mol": 0.00}
{"conformer": "2", "shape": "C1-N2-C3-C4 -65°; C1-N2-C8-C9 167°; C9-N10-C11-C12 79°; N10-C11-C12-F13 175°", "relative_energy_kj_per_mol": 0.56}
{"conformer": "3", "shape": "C1-N2-C3-C4 -68°; C1-N2-C8-C9 69°; C9-N10-C11-C12 79°; N10-C11-C12-F13 173°", "relative_energy_kj_per_mol": 1.73}
{"conformer": "4", "shape": "C1-N2-C3-C4 -63°; C1-N2-C8-C9 -78°; C9-N10-C11-C12 75°; N10-C11-C12-F13 71°", "relative_energy_kj_per_mol": 4.82}
{"conformer": "5", "shape": "C1-N2-C3-C4 -62°; C1-N2-C8-C9 175°; C9-N10-C11-C12 168°; N10-C11-C12-F13 175°", "relative_energy_kj_per_mol": 5.15}

**CN([C@H]1CCN[C@@H]2C[C@H](N(N)C#N)C[C@H]2C1)[C@H](/C=N/O)C(C)(C)C**

{"conformer": "1", "shape": "C1-N2-C3-C4 157°; C8-C9-N10-N11 58°; C9-N10-N11-H38 -147°; C1-N2-C17-C18 31°; N2-C17-C18-N19 115°", "relative_energy_kj_per_mol": 0.00}
{"conformer": "2", "shape": "C1-N2-C3-C4 -63°; C8-C9-N10-N11 -57°; C9-N10-N11-H38 -145°; C1-N2-C17-C18 29°; N2-C17-C18-N19 -111°", "relative_energy_kj_per_mol": 6.13}
{"conformer": "3", "shape": "C1-N2-C3-C4 -83°; C8-C9-N10-N11 178°; C9-N10-N11-H38 -94°; C1-N2-C17-C18 -94°; N2-C17-C18-N19 -100°", "relative_energy_kj_per_mol": 7.58}
{"conformer": "4", "shape": "C1-N2-C3-C4 -57°; C8-C9-N10-N11 -67°; C9-N10-N11-H38 -40°; C1-N2-C17-C18 -53°; N2-C17-C18-N19 122°", "relative_energy_kj_per_mol": 12.87}
{"conformer": "5", "shape": "C1-N2-C3-C4 -166°; C8-C9-N10-N11 -61°; C9-N10-N11-H38 100°; C1-N2-C17-C18 -120°; N2-C17-C18-N19 100°", "relative_energy_kj_per_mol": 14.02}

**CN([C@H]1CCN[C@@H]2C[C@H](N(N)C#N)C[C@H]2C1)[C@H](/C=N\O)C(C)(C)C**

{"conformer": "1", "shape": "C1-N2-C3-C4 52°; C8-C9-N10-N11 169°; C9-N10-N11-H38 -147°; C1-N2-C17-C18 39°; N2-C17-C18-N19 100°", "relative_energy_kj_per_mol": 0.00}
{"conformer": "2", "shape": "C1-N2-C3-C4 154°; C8-C9-N10-N11 -61°; C9-N10-N11-H38 -144°; C1-N2-C17-C18 37°; N2-C17-C18-N19 125°", "relative_energy_kj_per_mol": 2.54}
{"conformer": "3", "shape": "C1-N2-C3-C4 -70°; C8-C9-N10-N11 35°; C9-N10-N11-H38 -70°; C1-N2-C17-C18 -179°; N2-C17-C18-N19 125°", "relative_energy_kj_per_mol": 10.78}
{"conformer": "4", "shape": "C1-N2-C3-C4 -82°; C8-C9-N10-N11 -177°; C9-N10-N11-H38 -96°; C1-N2-C17-C18 -75°; N2-C17-C18-N19 108°", "relative_energy_kj_per_mol": 11.43}
{"conformer": "5", "shape": "C1-N2-C3-C4 -73°; C8-C9-N10-N11 35°; C9-N10-N11-H38 -70°; C1-N2-C17-C18 172°; N2-C17-C18-N19 -38°; hydrogen bond O20-H···N2 1.80 Å", "relative_energy_kj_per_mol": 18.05}

**CN([C@H]1CCN[C@H]2CCCC[C@@H]2C1)[C@]12CSCO[C@H]1CCN2**

{"conformer": "1", "shape": "C1-N2-C3-C4 -87°; C1-N2-C14-C15 -80°", "relative_energy_kj_per_mol": 0.00}
{"conformer": "2", "shape": "C1-N2-C3-C4 -39°; C1-N2-C14-C15 59°", "relative_energy_kj_per_mol": 3.04}
{"conformer": "3", "shape": "C1-N2-C3-C4 -85°; C1-N2-C14-C15 57°", "relative_energy_kj_per_mol": 5.51}
{"conformer": "4", "shape": "C1-N2-C3-C4 -60°; C1-N2-C14-C15 -176°", "relative_energy_kj_per_mol": 12.61}

**CN([C@H]1CCN[C@@H]2CCCC[C@H]2C1)[C@]12CSCO[C@H]1CCN2**

{"conformer": "1", "shape": "C1-N2-C3-C4 -44°; C1-N2-C14-C15 88°; N6 on C7 equatorial; C13 on C12 equatorial; N2 on C14 axial; N22 on C14 equatorial; C20 on C19 axial", "relative_energy_kj_per_mol": 0.00}
{"conformer": "2", "shape": "C1-N2-C3-C4 -41°; C1-N2-C14-C15 76°", "relative_energy_kj_per_mol": 5.02}
{"conformer": "3", "shape": "C1-N2-C3-C4 -44°; C1-N2-C14-C15 74°", "relative_energy_kj_per_mol": 6.83}
{"conformer": "4", "shape": "C1-N2-C3-C4 -86°; C1-N2-C14-C15 -81°", "relative_energy_kj_per_mol": 8.48}
{"conformer": "5", "shape": "C1-N2-C3-C4 149°; C1-N2-C14-C15 48°", "relative_energy_kj_per_mol": 15.66}